Reaction enthalpies from bond strengths, computed (isolated molecules, 298.15 K, bond dissociation enthalpies in kcal/mol, ±0.5 kcal/mol):

N=C(N)CC1CC1 + bromine (BrBr) -> N=C(Br)CC1CC1 + NBr
Broken: C-N in N=C(N)CC1CC1 101.1, Br-Br in bromine (BrBr) 46.0
Formed: C-Br in N=C(Br)CC1CC1 76.4, N-Br in NBr 52.1
ΔH = 147.1 - 128.5 = 18.6 kcal/mol

CCC(N)C(=O)NCCl + bromine (BrBr) -> CC(Br)C(N)C(=O)NCCl + hydrogen bromide (Br)
Broken: C-H in CCC(N)C(=O)NCCl 99.4, Br-Br in bromine (BrBr) 46.0
Formed: C-Br in CC(Br)C(N)C(=O)NCCl 71.3, H-Br in hydrogen bromide (Br) 87.2
ΔH = 145.4 - 158.5 = -13.1 kcal/mol